## Isomers of C8H17NO, computed (isolated molecules, 298.15 K, machine-learned potential, ±0.02 eV)

isomer: ΔH relative to the lowest isomer listed (eV)
CN(C)C[C@@H](O)CC1CC1: 1.629
CC[C@@H]1CCC[C@H](NO)C1: 1.421
CO[C@@H]1CCCCCNC1: 1.251
CC(C)/C=C/[C@@H](O)N(C)C: 1.166
CC(=O)C(C)(C)CN(C)C: 0.678
COC[C@H]1CC[C@H](N)CC1: 0.517
CC(=O)C[C@@H](N)C(C)(C)C: 0.011
CC(C)[C@@H]1CCC[C@H](N)O1: 0.000